Enthalpies of isomers, calculated (gas phase, 298.15 K):

C4H8ClNO2 (±0.4 kcal/mol)

isomer: relative enthalpy (kcal/mol)
NCOC(=O)CCCl: 0.0
O=C(CCO)NCCl: 0.4
NCCC(=O)OCCl: 5.2
NCCOC(=O)CCl: 8.8
COCC(=O)NCCl: 12.0

C2H4F3PS (±0.3 kcal/mol)

FC(F)(F)C[P@H]S: 0.0
FC(F)(F)[P@H]CS: 20.1

C8H9NO3 (±0.2 kcal/mol)

CC(=O)[C@H]1COC(=O)[C@@H]1CC#N: 0.0
CC(=O)[C@H]1COC(=O)[C@H]1CC#N: 1.0

C7H10N2O2 (±0.2 kcal/mol)

NCC/C(=N/O)c1ccco1: 0.0
NCC/C(=N\O)c1ccco1: 1.4

C12H17NO3 (±0.7 kcal/mol)

CO[C@](O)(CNC(C)=O)c1ccc(C)cc1: 0.0
CC(=O)O[C@H](CCCO)c1ccc(N)cc1: 1.3
COc1ccc(C[C@](N)(O)CC(C)=O)cc1: 13.1
CC(C)(C)[C@H](O)Cc1ccc([N+](=O)[O-])cc1: 66.7
CC(C)(C)C[C@H](O)c1ccc([N+](=O)[O-])cc1: 69.0

C7H10O2 (±0.19 kcal/mol)

C=C(C)CC(=O)/C=C\O: 0.0
C=C(C)CC(=O)/C=C/O: 8.2

C11H18N2O4 (±0.3 kcal/mol)

CN(C)[C@]1(C(=O)N2CC[C@H]2C(=O)O)CCOC1: 0.0
CN(C)[C@]1(C(=O)N2CC[C@@H]2C(=O)O)CCOC1: 1.4

C13H20F3N5OS (±0.3 kcal/mol)

C=C[C@]1(C)CC[C@@H](CN)C[C@@]1(OC(F)(F)F)SCn1ncnn1: 0.0
C=C[C@]1(C)CC[C@@H](CN)C[C@]1(OC(F)(F)F)SCn1ncnn1: 1.1
C=C[C@]1(C)CC[C@H](CN)C[C@]1(OC(F)(F)F)SCn1ncnn1: 2.3
C=C[C@]1(C)CC[C@H](CN)C[C@@]1(OC(F)(F)F)SCn1ncnn1: 2.7